Heats of reaction (calculated, isolated molecules, 298.15 K, ±0.8 kcal/mol)

reaction,heat of reaction (kcal/mol),Gibbs energy of reaction (kcal/mol),log10 K
O=C(O)c1ccc(C(F)(F)F)cn1 → 3-trifluoromethylpyridine (FC(F)(F)c1cccnc1) + carbon dioxide (O=C=O),-4.3,-15.3,11.2
O=C(O)c1ccc(C(F)(F)F)cn1 + chlorine (ClCl) → O=C(O)c1ccc(C(F)(F)F)c(Cl)n1 + hydrogen chloride (Cl),-26.8,-26.1,19.1
O=C(O)c1ccc(C(F)(F)F)cn1 + chlorine (ClCl) → O=C(O)c1cc(Cl)c(C(F)(F)F)cn1 + hydrogen chloride (Cl),-25.5,-24.8,18.2
O=C(O)c1ccc(C(F)(F)F)cn1 + methylamine (CN) → CNC(=O)c1ccc(C(F)(F)F)cn1 + water (O),-10.5,-10.1,7.4
O=C(O)c1ccc(C(F)(F)F)cn1 + nitric acid (O[N+](=O)[O-]) → O=C(O)c1cc([N+](=O)[O-])c(C(F)(F)F)cn1 + water (O),-18.2,-16.7,12.3
O=C(O)c1ccc(C(F)(F)F)cn1 + methanol (CO) → COC(=O)c1ccc(C(F)(F)F)cn1 + water (O),-2.4,-1.5,1.1
O=C(O)c1ccc(C(F)(F)F)cn1 + nitric acid (O[N+](=O)[O-]) → O=C(O)c1ccc(C(F)(F)F)c([N+](=O)[O-])n1 + water (O),-19.7,-18.3,13.4
O=C(O)c1ccc(C(F)(F)F)cn1 + methane (C) → Cc1ccc(C(=O)O)nc1 + fluoroform (FC(F)F),1.8,-0.6,0.4